## Bonds broken and formed (calculated, gas phase, 298.15 K, bond dissociation enthalpies in kJ/mol, from a machine-learned potential, ±1.9 kJ/mol)

C#Cn1ncnn1 + O -> C#CO + c1nn[nH]n1: ΔH 20.4 kJ/mol
  broken: C-N in C#Cn1ncnn1 510.4, O-H in O 496.4
  formed: C-O in C#CO 512.3, N-H in c1nn[nH]n1 474.1